Proton affinities, computed (isolated molecules, 298.15 K, from a machine-learned potential, ±0.5 kcal/mol):

NC1CCCCC1F:

| ion formed | atom | proton affinity (kcal/mol) |
| --- | --- | --- |
| [NH3+]C1CCCCC1F | N | 220.1 |

NC1CCCCC1N:

| ion formed | atom | proton affinity (kcal/mol) |
| --- | --- | --- |
| NC1CCCCC1[NH3+] | N | 231.1 |